# Calculated enthalpies of isomers (gas phase, 298.15 K)

## C9H16BN3O5S (±0.3 kcal/mol)

isomer,relative enthalpy (kcal/mol)
CN[C@H]1CC[C@@H](OC)O[C@]1(Sc1ncno1)B(O)O,6.1
CN[C@H]1CC[C@H](OC)O[C@@]1(Sc1ncno1)B(O)O,4.5
CN[C@H]1CC[C@@H](OC)O[C@@]1(Sc1ncno1)B(O)O,1.4
CN[C@H]1CC[C@H](OC)O[C@]1(Sc1ncno1)B(O)O,0.0

## C6H8O3 (±0.4 kcal/mol)

isomer,relative enthalpy (kcal/mol)
COc1cocc1CO,12.1
OCc1cocc1CO,0.0

## C9H17NS2 (±0.2 kcal/mol)

isomer,relative enthalpy (kcal/mol)
NC[C@H]1CS[C@H]2CSCC[C@H]2C1,5.8
NC[C@H]1CS[C@@H]2CSCC[C@H]2C1,5.3
NC[C@H]1CS[C@@H]2CSCC[C@@H]2C1,5.3
NC[C@H]1CS[C@H]2CSCC[C@@H]2C1,0.0

## C8H11BrN2OS (±0.6 kcal/mol)

isomer,relative enthalpy (kcal/mol)
CCOc1ncc(C)nc1SCBr,4.1
CSc1c(Br)nc(C)nc1CCO,0.0

## C15H20 (±0.2 kcal/mol)

isomer,relative enthalpy (kcal/mol)
C=C[C@H](Cc1ccccc1)C[C@H](C)C=C,0.1
C=C[C@H](Cc1ccccc1)C[C@@H](C)C=C,0.0

## C12H17N (±0.6 kcal/mol)

isomer,relative enthalpy (kcal/mol)
CN(c1ccccc1)C1CCCC1,18.2
c1[nH]cc2c1C[C@H]1CCCCC[C@@H]21,14.6
CN(C)[C@H]1CCc2ccccc2C1,13.3
CN(C)[C@H]1CCCc2ccccc21,13.1
C[C@H](c1ccccc1)[C@@H]1CCCN1,10.3
c1cncc(CCC2CCCC2)c1,9.7
C[C@H](c1cccnc1)C1CCCC1,8.6
CCN1c2ccccc2CC[C@H]1C,6.4
C[C@H]1CCC[C@@H]1Cc1ccccn1,5.5
NC[C@H]1CCCc2ccccc2C1,3.0
c1[nH]cc2c1CC[C@H]1CCCC[C@H]21,0.5
CC[C@H]1c2cccnc2CC[C@@H]1C,0.0

## C5H10FOP (±0.18 kcal/mol)

isomer,relative enthalpy (kcal/mol)
CP(C)/C=C\OCF,1.9
CP(C)/C=C/OCF,0.0

## C6H7NO3 (±0.2 kcal/mol)

isomer,relative enthalpy (kcal/mol)
O=C/N=C\C=C/CC(=O)O,4.0
O=C/N=C/C=C\CC(=O)O,2.3
O=C/N=C\C=C\CC(=O)O,1.7
O=C/N=C/C=C/CC(=O)O,0.0